# Proton affinities of CC(CO)CCl, computed (isolated molecules, 298.15 K, ±0.018 eV)

ion formed: atom; proton affinity (eV)
CC(C[OH2+])CCl: O; 8.400